Bond strengths, calculated (gas phase, 298.15 K, some bonds left out, from a machine-learned potential, ±0.02 eV)

NCC(C=O)CC1CO1:

bond: radicals formed; bond dissociation enthalpy (eV)
- C-H: NCC(C=O)CC1[CH]O1 + [H]; 4.518
- C-H: NCC(C=O)C[C]1CO1 + [H]; 4.465
- N-H: [NH]CC(C=O)CC1CO1 + [H]; 4.387
- C-H: NCC([CH]C1CO1)C=O + [H]; 4.315
- C-C: [CH2]C(C=O)CN + [CH]1CO1; 4.200
- C-H: N[CH]C(C=O)CC1CO1 + [H]; 3.996
- C-H: NCC([C]=O)CC1CO1 + [H]; 3.889
- C-H: NC[C](C=O)CC1CO1 + [H]; 3.830
- C-N: [NH2] + [CH2]C(C=O)CC1CO1; 3.775
- C-C: NC[CH]CC1CO1 + [CH]=O; 3.658
- C-C: NC[CH]C=O + [CH2]C1CO1; 3.456
- C-C: [CH2]N + O=C[CH]CC1CO1; 3.216

COC(=O)C(=O)C1(C#N)SC1(O)P(C)C:

- C-C: COC(=O)C(=O)[C]1SC1(O)P(C)C + [C]#N; 4.400
- C-H: [CH2]OC(=O)C(=O)C1(C#N)SC1(O)P(C)C + [H]; 4.366
- C-H: [CH2]P(C)C1(O)SC1(C#N)C(=O)C(=O)OC + [H]; 4.311
- C-O: C[O] + CP(C)C1(O)SC1(C#N)C(=O)[C]=O; 4.081
- C-O: COC(=O)C(=O)C1(C#N)S[C]1P(C)C + [OH]; 3.965
- C-C: CO[C]=O + CP(C)C1(O)SC1([C]=O)C#N; 3.499
- C-P: COC(=O)C(=O)C1(C#N)S[C]1O + C[P]C; 3.346
- C-P: COC(=O)C(=O)C1(C#N)SC1(O)[P]C + [CH3]; 3.269
- C-C: COC(=O)[C]=O + CP(C)C1(O)S[C]1C#N; 3.200

[SiH3]C1CCC(c2ccco2)C1:

- C-H: [SiH3]C1CCC(c2c[c]co2)C1 + [H]; 5.192
- C-H: [SiH3]C1CCC(c2cc[c]o2)C1 + [H]; 5.188
- C-H: [SiH3]C1CCC(c2[c]cco2)C1 + [H]; 5.185
- C-C: [SiH3]C1C[CH]CC1 + [c]1ccco1; 4.730
- C-H: [SiH3]C1C[CH]C(c2ccco2)C1 + [H]; 4.207
- C-H: [SiH3]C1[CH]C(c2ccco2)CC1 + [H]; 4.162
- C-H: [SiH3]C1[CH]CC(c2ccco2)C1 + [H]; 4.132
- Si-H: [SiH2]C1CCC(c2ccco2)C1 + [H]; 4.004
- C-H: [SiH3][C]1CCC(c2ccco2)C1 + [H]; 3.999
- C-H: [SiH3]C1CC[C](c2ccco2)C1 + [H]; 3.531
- C-Si: [SiH3] + [CH]1CCC(c2ccco2)C1; 3.517

FCC=C=CCc1ccccc1:

- C-H: FCC=C=CCc1cc[c]cc1 + [H]; 4.897
- C-H: FCC=C=CCc1[c]cccc1 + [H]; 4.889
- C-H: FCC=C=CCc1c[c]ccc1 + [H]; 4.882
- C-F: [F] + [CH2]C=C=CCc1ccccc1; 4.301
- C-H: FC[C]=C=CCc1ccccc1 + [H]; 3.928
- C-C: [CH2]C=C=CCF + [c]1ccccc1; 3.909
- C-H: FCC=C=[C]Cc1ccccc1 + [H]; 3.852
- C-H: F[CH]C=C=CCc1ccccc1 + [H]; 3.812
- C-C: [CH2]F + [CH]=C=CCc1ccccc1; 3.497
- C-H: FCC=C=C[CH]c1ccccc1 + [H]; 3.451
- C-C: [CH]=C=CCF + [CH2]c1ccccc1; 2.936

O=C(CC1CC1)OCC1CC1:

- C-H: O=C(CC1CC1)OCC1[CH]C1 + [H]; 4.725
- C-H: O=C(CC1[CH]C1)OCC1CC1 + [H]; 4.719
- C-H: O=C(CC1CC1)OC[C]1CC1 + [H]; 4.650
- C-H: O=C(C[C]1CC1)OCC1CC1 + [H]; 4.628
- C-O: O=[C]CC1CC1 + [O]CC1CC1; 4.320
- C-C: [CH2]OC(=O)CC1CC1 + [CH]1CC1; 4.280
- C-H: O=C(CC1CC1)O[CH]C1CC1 + [H]; 4.174
- C-C: [CH2]C(=O)OCC1CC1 + [CH]1CC1; 4.105
- C-H: O=C([CH]C1CC1)OCC1CC1 + [H]; 3.916
- C-C: O=[C]OCC1CC1 + [CH2]C1CC1; 3.902
- C-O: [O]C(=O)CC1CC1 + [CH2]C1CC1; 3.760